Reaction thermochemistry (calculated, isolated molecules, 298.15 K, ±0.7 kcal/mol)

{"reaction": "O=C(C=CCS)C[N+](=O)[O-] + 3 [H][H] ⇌ NCC(=O)C=CCS + 2 O", "type": "reduction of the nitro group with hydrogen", "reaction_enthalpy_kcal_per_mol": -108.3}
{"reaction": "O=C(C=CCS)C[N+](=O)[O-] + CO ⇌ COC(O)(C=CCS)C[N+](=O)[O-]", "type": "addition of methanol to the carbonyl group", "reaction_enthalpy_kcal_per_mol": -11.2}
{"reaction": "O=C(C=CCS)C[N+](=O)[O-] + [H][H] ⇌ O=[N+]([O-])CC(O)C=CCS", "type": "hydrogenation of the C=O bond", "reaction_enthalpy_kcal_per_mol": -17.4}
{"reaction": "O=C(C=CCS)C[N+](=O)[O-] + ClCl ⇌ O=C(C=CCS)C(Cl)[N+](=O)[O-] + Cl", "type": "chlorination of a saturated carbon", "reaction_enthalpy_kcal_per_mol": -23.1}
{"reaction": "O=C(C=CCS)C[N+](=O)[O-] + Br ⇌ O=C(C[N+](=O)[O-])C(Br)CCS", "type": "addition of hydrogen bromide to the C=C bond", "reaction_enthalpy_kcal_per_mol": -14.3}
{"reaction": "O=C(C=CCS)C[N+](=O)[O-] + NO ⇌ O=[N+]([O-])CC(C=CCS)=NO + O", "type": "oxime formation", "reaction_enthalpy_kcal_per_mol": -14.0}
{"reaction": "O=C(C=CCS)C[N+](=O)[O-] + O ⇌ O=[N+]([O-])CC(O)(O)C=CCS", "type": "hydration of the carbonyl group", "reaction_enthalpy_kcal_per_mol": -7.3}
{"reaction": "O=C(C=CCS)C[N+](=O)[O-] + ClCl ⇌ O=C(C=CC(S)Cl)C[N+](=O)[O-] + Cl", "type": "chlorination of a saturated carbon", "reaction_enthalpy_kcal_per_mol": -25.7}